# Calculated enthalpies of homolysis (gas phase, 298.15 K, some bonds left out, ±0.5 kcal/mol)

## N#CC(CC(F)F)N=O

bond: radicals formed; enthalpy of homolysis (kcal/mol)
C-F: N#CC(C[CH]F)N=O + fluorine atom, [F]; 119.9
C-H: N#CC(C[C](F)F)N=O + hydrogen atom, [H]; 102.3
C-C: [C]#N + O=N[CH]CC(F)F; 83.4
C-H: N#C[C](CC(F)F)N=O + hydrogen atom, [H]; 68.1
C-C: N#C[CH]N=O + [CH2]C(F)F; 59.9
C-N: N#C[CH]CC(F)F + [N]=O; 26.9

## CS(=O)(=O)C(Br)CO

O-H: CS(=O)(=O)C(Br)C[O] + hydrogen atom, [H]; 108.0
C-H: [CH2]S(=O)(=O)C(Br)CO + hydrogen atom, [H]; 104.8
C-H: CS(=O)(=O)[C](Br)CO + hydrogen atom, [H]; 98.4
C-O: [CH2]C(Br)S(C)(=O)=O + hydroxyl radical, [OH]; 94.2
C-H: CS(=O)(=O)C(Br)[CH]O + hydrogen atom, [H]; 90.7
C-C: CS(=O)(=O)[CH]Br + [CH2]O; 88.0
C-S: methyl radical, [CH3] + O=[S](=O)C(Br)CO; 73.4
C-S: C[S](=O)=O + OC[CH]Br; 68.5
C-Br: CS(=O)(=O)[CH]CO + bromine atom, [Br]; 67.9

## NNC1CC(Cl)C1N

C-H: NNC1[CH]C(Cl)C1N + hydrogen atom, [H]; 101.2
N-H: [NH]C1C(Cl)CC1NN + hydrogen atom, [H]; 101.1
C-H: NNC1C[C](Cl)C1N + hydrogen atom, [H]; 97.7
C-H: NNC1CC(Cl)[C]1N + hydrogen atom, [H]; 94.0
C-H: NN[C]1CC(Cl)C1N + hydrogen atom, [H]; 93.6
C-N: NNC1[CH]C(Cl)C1 + amino radical, [NH2]; 91.1
C-Cl: NNC1C[CH]C1N + chlorine atom, [Cl]; 88.0
N-H: [NH]NC1CC(Cl)C1N + hydrogen atom, [H]; 82.6
N-H: N[N]C1CC(Cl)C1N + hydrogen atom, [H]; 78.1
C-N: [NH]N + NC1[CH]CC1Cl; 70.8
N-N: amino radical, [NH2] + [NH]C1CC(Cl)C1N; 64.3